Distorted molecules: computed positions (Å) and forces (eV/Å, ±0.009); atoms in the order of the SMILES, hydrogens last

CSc1cc(C#N)n[nH]1

Energy above the relaxed shape: 1.773 eV

| atom | x (Å) | y (Å) | z (Å) | Fx (eV/Å) | Fy (eV/Å) | Fz (eV/Å) |
| --- | --- | --- | --- | --- | --- | --- |
| C1 | -2.124 | 1.094 | -1.044 | -0.025 | 0.009 | 0.019 |
| S2 | -0.541 | 0.984 | -1.890 | -0.100 | -0.057 | 0.200 |
| C3 | 0.372 | 0.171 | -0.652 | 2.367 | 1.845 | -5.857 |
| C4 | 0.238 | -0.296 | 0.509 | -13.589 | 0.383 | 8.437 |
| C5 | 1.253 | -0.850 | 1.086 | 4.953 | -1.938 | 1.054 |
| C6 | 1.466 | -1.468 | 2.356 | -0.341 | 0.174 | -0.160 |
| N7 | 1.593 | -1.959 | 3.395 | 0.041 | -0.024 | 0.026 |
| N8 | 2.244 | -0.761 | 0.203 | 1.494 | -0.105 | -0.792 |
| N9 | 1.679 | -0.137 | -0.841 | 1.667 | -0.016 | -1.087 |
| H10 | -2.796 | 1.598 | -1.733 | -0.002 | 0.009 | -0.011 |
| H11 | -2.030 | 1.681 | -0.134 | -0.011 | -0.012 | -0.013 |
| H12 | -2.509 | 0.103 | -0.824 | -0.005 | 0.004 | 0.009 |
| H13 | -0.893 | -0.224 | 1.120 | 3.394 | -0.217 | -1.843 |
| H14 | 2.238 | 0.052 | -1.653 | 0.154 | -0.057 | 0.021 |

COc1ccc(-c2ccc([S@@](C)=O)s2)cc1

Energy above the relaxed shape: 0.607 eV

| atom | x (Å) | y (Å) | z (Å) | Fx (eV/Å) | Fy (eV/Å) | Fz (eV/Å) |
| --- | --- | --- | --- | --- | --- | --- |
| C1 | 2.251 | -2.487 | -4.281 | 1.550 | 2.022 | -1.504 |
| O2 | 2.568 | -2.582 | -2.943 | 0.758 | -0.531 | 1.000 |
| C3 | 1.783 | -1.961 | -2.040 | -0.309 | 0.758 | -0.959 |
| C4 | 2.164 | -2.075 | -0.704 | -2.440 | 1.814 | -0.108 |
| C5 | 1.423 | -1.386 | 0.261 | -0.658 | -0.601 | -0.853 |
| C6 | 0.248 | -0.655 | -0.070 | 1.975 | -1.059 | -0.393 |
| C7 | -0.500 | -0.008 | 0.966 | -0.932 | 0.140 | 1.917 |
| C8 | -0.716 | -0.427 | 2.296 | -0.038 | 1.728 | -2.013 |
| C9 | -1.545 | 0.485 | 3.002 | -0.026 | -0.447 | -0.949 |
| C10 | -2.033 | 1.530 | 2.273 | 1.211 | -0.084 | -0.988 |
| S11 | -3.052 | 2.865 | 2.858 | 0.002 | -0.399 | -1.983 |
| C12 | -1.785 | 4.130 | 2.827 | 0.218 | 0.155 | 2.576 |
| O13 | -3.922 | 3.179 | 1.677 | 0.095 | 0.057 | 0.963 |
| S14 | -1.316 | 1.469 | 0.614 | -0.909 | 0.187 | 1.435 |
| C15 | -0.058 | -0.564 | -1.419 | -0.210 | 0.525 | -0.308 |
| C16 | 0.696 | -1.157 | -2.433 | -0.160 | -0.372 | 0.780 |
| H17 | 2.301 | -1.408 | -4.663 | -0.156 | -1.204 | 0.606 |
| H18 | 1.293 | -2.863 | -4.480 | -1.383 | -0.675 | -0.422 |
| H19 | 3.028 | -3.021 | -4.846 | -0.421 | -0.040 | 0.337 |
| H20 | 2.976 | -2.649 | -0.451 | 1.748 | -1.184 | 0.518 |
| H21 | 1.672 | -1.521 | 1.286 | 0.310 | 0.131 | 0.639 |
| H22 | -0.303 | -1.318 | 2.683 | 0.251 | -0.747 | 0.400 |
| H23 | -1.871 | 0.283 | 3.975 | -0.349 | -0.078 | 1.378 |
| H24 | -2.305 | 5.028 | 3.196 | 0.269 | -0.181 | -0.251 |
| H25 | -0.985 | 3.859 | 3.584 | -0.827 | 0.276 | -0.991 |
| H26 | -1.400 | 4.282 | 1.853 | 0.315 | -0.036 | -0.946 |
| H27 | -0.903 | 0.051 | -1.681 | -0.258 | -0.022 | -0.248 |
| H28 | 0.357 | -1.033 | -3.462 | 0.373 | -0.134 | 0.369 |

C=C(CN)CO/C=C\c1ccc(C#N)cc1

Energy above the relaxed shape: 8.896 eV

| atom | x (Å) | y (Å) | z (Å) | Fx (eV/Å) | Fy (eV/Å) | Fz (eV/Å) |
| --- | --- | --- | --- | --- | --- | --- |
| C1 | 1.107 | 4.065 | 0.035 | -12.848 | -2.447 | -3.264 |
| C2 | 0.221 | 3.060 | 0.552 | 16.278 | 2.743 | 3.225 |
| C3 | 1.259 | 2.034 | 1.546 | -3.494 | 4.424 | 0.586 |
| N4 | 0.527 | 2.118 | 2.852 | -0.183 | -20.239 | -10.188 |
| C5 | -0.930 | 2.524 | 0.319 | -6.905 | -0.054 | -6.357 |
| O6 | -0.943 | 1.202 | -0.164 | -0.350 | -2.145 | 0.505 |
| C7 | -0.411 | 0.873 | -1.367 | -2.151 | 12.250 | 4.718 |
| C8 | -0.208 | -0.152 | -1.932 | 2.803 | -14.439 | -3.266 |
| C9 | -0.309 | -1.618 | -1.246 | -0.803 | 6.595 | 0.154 |
| C10 | 0.181 | -2.667 | -1.868 | 1.688 | 2.240 | -6.375 |
| C11 | -0.045 | -3.907 | -1.518 | 0.376 | -4.666 | 0.782 |
| C12 | -0.566 | -4.132 | -0.291 | -0.890 | -0.232 | 4.608 |
| C13 | -0.650 | -5.565 | 0.348 | 2.542 | 18.868 | -7.591 |
| N14 | -0.841 | -6.535 | 0.708 | -2.778 | -15.724 | 6.006 |
| C15 | -0.909 | -2.919 | 0.575 | -0.677 | -4.202 | -1.243 |
| C16 | -0.882 | -1.676 | 0.021 | 0.930 | -0.601 | 0.517 |
| H17 | 0.497 | 4.813 | -0.683 | 1.323 | -1.496 | 1.226 |
| H18 | 1.930 | 4.476 | 0.250 | 6.564 | 1.867 | 2.380 |
| H19 | 2.216 | 2.549 | 1.616 | 0.159 | -0.498 | -0.411 |
| H20 | 1.225 | 1.082 | 1.094 | 0.252 | -1.054 | -0.029 |
| H21 | 0.787 | 1.240 | 3.371 | -0.643 | 1.983 | -0.143 |
| H22 | 0.574 | 2.812 | 3.243 | 1.645 | 16.751 | 9.623 |
| H23 | -1.358 | 3.307 | -0.444 | -0.343 | -1.561 | 0.591 |
| H24 | -1.598 | 2.465 | 1.074 | -1.821 | 0.151 | 2.736 |
| H25 | -0.244 | 1.771 | -1.903 | 0.486 | 1.006 | -0.730 |
| H26 | 0.362 | -0.222 | -2.847 | -0.450 | 0.431 | -0.264 |
| H27 | 0.594 | -2.494 | -2.940 | -0.527 | -0.239 | 1.976 |
| H28 | 0.265 | -4.719 | -2.166 | -0.060 | -0.061 | 0.183 |
| H29 | -1.412 | -3.189 | 1.500 | 0.438 | 0.414 | 0.151 |
| H30 | -1.039 | -0.780 | 0.599 | -0.560 | -0.068 | -0.109 |

C=CCC(C)=O

Energy above the relaxed shape: 2.895 eV

| atom | x (Å) | y (Å) | z (Å) | Fx (eV/Å) | Fy (eV/Å) | Fz (eV/Å) |
| --- | --- | --- | --- | --- | --- | --- |
| C1 | -0.147 | 1.540 | -1.474 | 3.723 | 1.992 | 4.088 |
| C2 | 0.150 | 0.273 | -1.412 | 0.194 | -0.524 | 1.216 |
| C3 | 0.826 | -0.292 | -0.268 | 3.117 | -2.795 | 1.952 |
| C4 | -0.187 | -1.156 | 0.683 | 8.973 | -6.507 | -10.817 |
| C5 | -0.717 | -0.557 | 1.636 | -6.796 | 7.953 | 10.788 |
| O6 | -0.168 | -2.378 | 0.516 | -0.736 | 0.962 | -0.062 |
| H7 | 0.384 | 2.365 | -0.804 | -1.437 | -1.979 | -1.352 |
| H8 | -0.663 | 1.808 | -2.252 | -2.944 | 2.155 | -3.962 |
| H9 | -0.303 | -0.407 | -2.074 | -0.415 | -0.741 | -0.930 |
| H10 | 1.772 | -1.013 | -0.502 | -2.592 | 1.106 | 0.067 |
| H11 | 1.395 | 0.437 | 0.353 | -1.016 | 0.139 | -0.297 |
| H12 | -1.088 | 0.488 | 1.390 | -0.690 | -1.277 | -0.466 |
| H13 | -1.438 | -1.211 | 2.160 | 0.145 | 0.831 | 0.007 |
| H14 | -0.064 | -0.031 | 2.375 | 0.475 | -1.314 | -0.231 |

C/C(=C\O)CF

Energy above the relaxed shape: 1.450 eV

| atom | x (Å) | y (Å) | z (Å) | Fx (eV/Å) | Fy (eV/Å) | Fz (eV/Å) |
| --- | --- | --- | --- | --- | --- | --- |
| C1 | 0.496 | 0.230 | -1.423 | -2.689 | -1.103 | 2.378 |
| C2 | -0.001 | -0.059 | 0.034 | 11.356 | -1.187 | -4.104 |
| C3 | -1.119 | 0.111 | 0.450 | -11.513 | 0.687 | 5.342 |
| O4 | -2.236 | 0.382 | -0.379 | 1.541 | 0.044 | 0.075 |
| C5 | 1.189 | -0.430 | 0.943 | -4.807 | 0.494 | 3.227 |
| F6 | 1.935 | 0.667 | 1.176 | 1.426 | 0.858 | -0.412 |
| H7 | 0.890 | -0.709 | -1.725 | 1.006 | -0.352 | -0.733 |
| H8 | -0.403 | 0.416 | -1.975 | -0.150 | 0.418 | -0.721 |
| H9 | 1.124 | 1.070 | -1.335 | 1.049 | 0.673 | -0.455 |
| H10 | -1.496 | -0.024 | 1.576 | 1.296 | 0.195 | -2.423 |
| H11 | -3.007 | 0.405 | 0.170 | -0.382 | 0.057 | 0.333 |
| H12 | 1.742 | -1.289 | 0.680 | 0.843 | -0.608 | -0.734 |
| H13 | 0.681 | -0.630 | 1.990 | 1.024 | -0.175 | -1.772 |

CCC(=O)O/N=C\CCl

Energy above the relaxed shape: 1.150 eV

| atom | x (Å) | y (Å) | z (Å) | Fx (eV/Å) | Fy (eV/Å) | Fz (eV/Å) |
| --- | --- | --- | --- | --- | --- | --- |
| C1 | -2.326 | 1.116 | 1.975 | 2.539 | 0.546 | -1.746 |
| C2 | -0.931 | 0.722 | 1.271 | -1.079 | 2.336 | -0.492 |
| C3 | -1.162 | 0.015 | -0.069 | -0.788 | 0.576 | -0.185 |
| O4 | -2.234 | -0.179 | -0.609 | 1.576 | 0.136 | 0.891 |
| O5 | -0.028 | -0.362 | -0.768 | -0.407 | -0.057 | 0.389 |
| N6 | 1.202 | -0.077 | -0.096 | 0.027 | -0.090 | -1.295 |
| C7 | 2.143 | -0.491 | -0.878 | 2.114 | 0.386 | 4.922 |
| C8 | 1.993 | -1.291 | -2.043 | 1.181 | 4.123 | -4.794 |
| Cl9 | 3.583 | -1.581 | -2.857 | -0.380 | -0.099 | 0.387 |
| H10 | -2.828 | 0.197 | 2.148 | -0.766 | -0.525 | 0.201 |
| H11 | -2.841 | 1.762 | 1.261 | -0.328 | -0.171 | 0.467 |
| H12 | -2.088 | 1.635 | 2.903 | -0.205 | -0.043 | -0.101 |
| H13 | -0.209 | 1.635 | 1.112 | -1.534 | -1.710 | 0.208 |
| H14 | -0.446 | 0.087 | 1.948 | 1.040 | -1.028 | 0.676 |
| H15 | 3.186 | -0.387 | -0.314 | -2.167 | -0.098 | -1.714 |
| H16 | 1.394 | -0.680 | -2.831 | 1.025 | -0.583 | 1.233 |
| H17 | 1.454 | -2.125 | -2.092 | -1.851 | -3.698 | 0.956 |